**Weakest bonds of unstable molecules (calculated, gas phase, 298.15 K, ±0.5 kcal/mol)**

molecule: weakest bond, bond dissociation enthalpy (kcal/mol)
- O=C1CC(CO)CCN1[N+](=O)[O-]: N-N, 44.9
- CN(CC(=O)O)[N+](=O)[O-]: N-N, 46.5
- COOCC(=O)NC[N+](=O)[O-]: O-O, 38.8
- OOCC(O)CCc1ccccc1: O-O, 44.2
- O=[N+]([O-])N1CCC(Br)C1: N-N, 45.2
- OOCC=CC(F)F: O-O, 43.9